## Isomers, computed (gas phase, 298.15 K)

### C11H12F2O2 (±0.011 eV)

isomer: relative enthalpy (eV)
CC(=O)[C@](C)(c1ccc(F)cc1)[C@H](O)F: 0.000
CC(=O)[C@](C)(c1ccc(F)cc1)[C@@H](O)F: 0.028

### C10H10N6 (±0.03 eV)

c1ccc2[nH]c(NCc3cnn[nH]3)nc2c1: 0.000
c1cc(CCc2ncn[nH]2)c2n[nH]nc2c1: 0.383
Cc1nnn(Cc2cccc3n[nH]cc23)n1: 1.042
c1ccc2nn(CNc3cn[nH]c3)nc2c1: 1.217
CN(C)c1cccc2c1nnc1n[nH]nc12: 1.809

### C10H13N6O5PS (±0.04 eV)

CP(C)Oc1ccc(O)c(S(N)(=O)=O)c1NC(=O)n1cnnn1: 0.000
CP(C)NNC#Cc1cc(OCc2nnon2)c(S(N)(=O)=O)o1: 6.444

### C6H7NO3S (±0.009 eV)

C[S@](=O)CC(=O)/C=C(\O)C#N: 0.000
C[S@](=O)CC(=O)/C=C(/O)C#N: 0.393

### C6H6ClNO (±0.008 eV)

N#CC/C=C/[C@H](Cl)C=O: 0.000
N#CC/C=C\[C@H](Cl)C=O: 0.091

### C17H31NO (±0.013 eV)

O[C@H]([C@H]1CCC[C@@H]2CC[C@@H]2C1)[C@H]1CCCCCCN1: 0.000
O[C@H]([C@H]1CCC[C@H]2CC[C@H]2C1)[C@@H]1CCCCCCN1: 0.054
O[C@H]([C@H]1CCC[C@@H]2CC[C@H]2C1)[C@H]1CCCCCCN1: 0.062
O[C@H]([C@@H]1CCC[C@H]2CC[C@@H]2C1)[C@@H]1CCCCCCN1: 0.078